A distorted molecule: computed positions (Å), displacements from the relaxed shape (Å), forces (eV/Å, ±0.009) and work on the way back, half of force times distance (eV); atoms in the order of the SMILES, hydrogens last

# O=[N+]([O-])C[C@@H](Br)c1ccccc1

{"atoms": ["O", "N", "O", "C", "C", "Br", "C", "C", "C", "C", "C", "C", "H", "H", "H", "H", "H", "H", "H", "H"],
 "positions": [[-1.341, 2.388, 1.643], [-1.445, 2.063, 0.474], [-2.45, 1.61, -0.052], [-0.245, 2.253, -0.405], [-0.036, 1.015, -1.258], [1.478, 1.427, -2.432], [0.214, -0.227, -0.459], [-0.672, -1.294, -0.566], [-0.484, -2.444, 0.195], [0.548, -2.261, 0.89], [1.481, -1.463, 1.18], [1.294, -0.317, 0.422], [-0.46, 3.123, -1.02], [0.591, 2.45, 0.255], [-0.879, 0.877, -1.926], [-1.516, -1.221, -1.24], [-1.18, -3.265, 0.108], [0.742, -3.421, 1.658], [2.322, -1.528, 1.856], [1.998, 0.502, 0.499]],
 "displacements": [[0.0, 0.0, 0.0], [0.0, 0.0, 0.0], [0.0, 0.0, 0.0], [0.0, 0.0, 0.0], [0.0, 0.0, 0.0], [0.0, 0.0, 0.0], [0.0, 0.0, 0.0], [0.0, 0.0, 0.0], [0.0, 0.0, 0.0], [-0.045, 0.267, -0.177], [0.0, 0.0, 0.0], [0.0, 0.0, 0.0], [0.0, 0.0, 0.0], [0.0, 0.0, 0.0], [0.0, 0.0, 0.0], [0.0, 0.0, 0.0], [0.0, 0.0, 0.0], [0.0, 0.0, 0.0], [0.0, 0.0, 0.0], [0.0, 0.0, 0.0]],
 "forces": [[0.006, 0.003, 0.027], [-0.019, -0.007, -0.021], [0.019, 0.007, -0.002], [-0.025, -0.016, -0.028], [0.032, -0.018, 0.026], [-0.004, 0.016, -0.013], [-0.013, 0.103, -0.067], [-1.159, 0.465, -1.136], [-5.386, 1.734, -5.05], [2.265, -12.698, 8.53], [3.92, 6.285, -0.349], [0.801, 1.428, -0.145], [0.003, 0.01, 0.001], [0.009, 0.007, 0.004], [-0.001, -0.002, 0.012], [-0.018, 0.17, -0.108], [0.431, -0.101, 0.375], [-0.481, 2.907, -1.926], [-0.357, -0.475, -0.016], [-0.021, 0.179, -0.115]],
 "work": [[0.0], [0.0], [0.0], [0.0], [0.0], [0.0], [0.0], [0.0], [0.0], [2.501], [0.0], [0.0], [0.0], [0.0], [0.0], [0.0], [0.0], [0.0], [0.0], [0.0]]}

Sum of the work: 2.501 eV. Energy above the relaxed shape: 2.921 eV